Computed positions (Å) and forces (eV/Å, ±0.009), distorted molecules. Atoms in the order of the SMILES, hydrogens last

# CC(=O)c1cc([N+](=O)[O-])on1

Energy above the relaxed shape: 0.637 eV

Positions:
C1 -2.243 1.709 0.395
C2 -1.748 0.311 0.239
O3 -2.494 -0.696 0.165
C4 -0.290 0.043 0.065
C5 0.388 -1.147 -0.192
C6 1.644 -0.791 -0.263
N7 2.907 -1.582 -0.465
O8 3.920 -0.865 -0.565
O9 2.768 -2.707 -0.595
O10 1.836 0.534 -0.110
N11 0.517 1.046 0.066
H12 -3.340 1.633 0.543
H13 -1.812 2.198 1.289
H14 -1.953 2.299 -0.432
H15 0.029 -2.119 -0.230

Forces:
C1 -0.882 -0.601 1.827
C2 -1.268 -2.890 -0.551
O3 1.447 2.420 0.337
C4 -0.913 0.691 -0.169
C5 -0.957 -1.199 0.315
C6 3.282 1.023 0.040
N7 -0.206 7.559 0.101
O8 -0.642 -1.274 0.260
O9 -0.061 -6.065 -0.501
O10 -1.568 -0.266 -0.106
N11 1.727 1.486 0.353
H12 0.711 0.275 -0.367
H13 -0.060 -0.373 -0.411
H14 0.111 0.607 -0.983
H15 -0.724 -1.394 -0.144

# CP(C)[C@H]1C=CCC[C@@H]1OC(F)(F)F

Energy above the relaxed shape: 1.711 eV

Positions:
C1 -0.371 -3.015 -1.057
P2 -1.241 -1.588 -0.333
C3 -1.901 -0.780 -1.826
C4 0.266 -0.646 0.218
C5 0.979 -0.086 -1.016
C6 1.137 1.280 -1.239
C7 0.456 2.290 -0.495
C8 -0.615 1.791 0.432
C9 -0.038 0.499 1.230
O10 1.074 0.891 1.907
C11 1.186 0.365 3.100
F12 0.129 0.893 3.923
F13 1.195 -0.912 3.230
F14 2.353 0.758 3.644
H15 0.196 -3.515 -0.418
H16 -1.072 -3.713 -1.517
H17 0.326 -2.743 -1.888
H18 -2.412 0.153 -1.641
H19 -2.581 -1.409 -2.288
H20 -1.064 -0.528 -2.574
H21 0.812 -1.309 0.714
H22 1.588 -0.710 -1.590
H23 1.717 1.573 -2.153
H24 -0.045 3.070 -1.126
H25 1.203 2.884 0.175
H26 -0.927 2.471 1.218
H27 -1.491 1.437 -0.113
H28 -0.891 0.131 1.886

Forces:
C1 -1.524 1.952 -4.205
P2 -0.643 -0.410 1.054
C3 2.967 1.689 -0.712
C4 -2.113 4.186 -2.946
C5 0.433 3.300 1.716
C6 0.484 -3.678 -2.003
C7 -0.312 3.781 1.962
C8 0.643 -2.669 1.527
C9 -4.535 -0.247 -2.868
O10 1.706 0.149 0.486
C11 0.188 2.900 3.024
F12 1.791 -1.204 -1.053
F13 -0.950 -1.812 -0.435
F14 -0.723 0.480 -0.281
H15 2.197 -2.122 3.239
H16 -0.174 0.062 0.198
H17 -0.532 0.135 0.457
H18 -0.118 0.201 0.380
H19 -1.301 -1.445 -0.838
H20 -1.156 -0.436 0.945
H21 2.513 -3.066 1.840
H22 0.532 -1.132 -0.909
H23 -0.467 -0.235 1.062
H24 0.755 -0.556 0.162
H25 -0.950 -0.823 -1.231
H26 0.047 0.408 -0.260
H27 -0.014 0.082 0.028
H28 1.256 0.509 -0.342

# CC(=O)CCOC(=O)/C=C/C(C)(C)C

Energy above the relaxed shape: 0.375 eV

Positions:
C1 -1.694 2.972 -4.749
C2 -0.364 2.749 -4.077
O3 0.685 3.018 -4.623
C4 -0.404 2.169 -2.683
C5 0.982 1.856 -2.161
O6 0.925 1.431 -0.789
C7 0.550 0.151 -0.595
O8 0.261 -0.603 -1.493
C9 0.551 -0.174 0.845
C10 0.248 -1.409 1.251
C11 0.208 -1.908 2.668
C12 0.544 -0.821 3.680
C13 -1.201 -2.446 2.938
C14 1.214 -3.058 2.793
H15 -2.350 3.558 -4.108
H16 -2.180 2.010 -4.914
H17 -1.548 3.475 -5.699
H18 -0.901 2.889 -2.027
H19 -1.021 1.270 -2.687
H20 1.455 1.085 -2.762
H21 1.532 2.635 -2.159
H22 0.810 0.623 1.526
H23 0.006 -2.138 0.482
H24 1.548 -0.428 3.521
H25 0.499 -1.231 4.689
H26 -0.164 0.006 3.622
H27 -1.253 -2.867 3.943
H28 -1.463 -3.230 2.226
H29 -1.943 -1.652 2.859
H30 0.991 -3.852 2.080
H31 1.174 -3.480 3.797
H32 2.229 -2.706 2.606

Forces:
C1 0.031 -0.030 0.001
C2 -0.010 0.021 -0.020
O3 -0.012 -0.013 0.031
C4 -0.057 -0.092 0.002
C5 -3.608 -5.128 -0.085
O6 -0.035 -0.104 0.023
C7 0.007 0.044 -0.018
O8 0.006 0.006 0.012
C9 0.005 0.009 0.028
C10 -0.005 -0.031 0.030
C11 -0.021 -0.007 -0.039
C12 0.017 0.022 0.011
C13 0.019 -0.019 -0.003
C14 0.021 0.031 -0.022
H15 -0.008 0.016 0.015
H16 0.001 -0.003 -0.003
H17 -0.002 0.009 -0.008
H18 0.009 0.002 -0.008
H19 -0.017 0.011 -0.009
H20 -0.064 -0.085 -0.001
H21 3.763 5.359 0.044
H22 0.001 -0.005 -0.008
H23 -0.001 0.000 0.001
H24 -0.014 -0.006 0.001
H25 0.001 -0.003 0.005
H26 0.003 0.000 -0.004
H27 -0.003 -0.004 -0.002
H28 0.001 0.013 0.010
H29 -0.010 0.010 -0.002
H30 -0.004 -0.004 -0.007
H31 0.000 -0.012 0.021
H32 -0.011 -0.010 0.006